Distorted molecules: calculated positions (Å) and forces (eV/Å, ±0.009); atoms in the order of the SMILES, hydrogens last

C[C@](N)(C#N)CC=O:

Energy above the relaxed shape: 0.638 eV

atom	x (Å)	y (Å)	z (Å)	Fx (eV/Å)	Fy (eV/Å)	Fz (eV/Å)
C1	0.471	1.273	1.100	-1.371	1.966	3.463
C2	0.049	0.105	0.373	-0.950	-2.492	-0.239
N3	-1.386	-0.058	0.543	-1.227	-1.732	-2.385
C4	0.771	-1.082	0.904	0.036	0.508	0.020
N5	1.358	-1.927	1.422	0.248	-0.523	0.151
C6	0.364	0.272	-1.068	0.064	-3.053	-0.963
C7	-0.020	-0.993	-1.924	0.328	2.930	-0.753
O8	-0.690	-1.910	-1.597	-0.674	-1.436	0.892
H9	-0.061	2.158	0.780	-0.375	0.065	-0.270
H10	0.244	1.183	2.221	0.452	0.014	-1.489
H11	1.474	1.497	0.979	2.114	0.143	-0.100
H12	-1.624	-0.090	1.482	-0.282	0.352	2.213
H13	-1.789	-0.987	0.193	1.332	1.794	0.157
H14	-0.207	1.083	-1.429	-0.367	1.051	-0.718
H15	1.427	0.347	-1.245	0.357	0.620	0.017
H16	0.267	-0.861	-2.985	0.312	-0.211	0.004

N=C(CC1CC1)OCC(F)F:

Energy above the relaxed shape: 0.513 eV

atom	x (Å)	y (Å)	z (Å)	Fx (eV/Å)	Fy (eV/Å)	Fz (eV/Å)
N1	-1.043	0.874	-0.465	-5.295	2.396	-5.645
C2	-0.254	0.526	0.320	7.466	-3.311	7.313
C3	1.230	0.039	0.164	-1.017	0.380	-0.499
C4	1.700	0.202	-1.253	0.140	-0.068	0.088
C5	2.726	-0.749	-1.794	-0.026	0.028	-0.053
C6	1.305	-0.826	-2.278	-0.010	0.003	-0.037
O7	-0.485	0.445	1.707	-0.594	0.346	-1.288
C8	-1.792	0.868	2.070	0.128	-0.114	0.192
C9	-2.815	-0.208	1.798	0.015	0.066	0.098
F10	-2.530	-1.314	2.532	-0.011	-0.006	-0.025
F11	-4.024	0.254	2.213	-0.039	-0.022	-0.025
H12	-0.634	0.841	-1.393	-0.270	0.099	-0.148
H13	1.284	-1.013	0.459	-0.171	0.071	-0.012
H14	1.873	0.581	0.859	-0.217	0.091	0.004
H15	1.769	1.224	-1.601	0.021	0.025	-0.022
H16	3.469	-0.361	-2.473	0.003	-0.008	-0.011
H17	3.074	-1.531	-1.135	0.002	0.002	0.013
H18	1.095	-0.494	-3.283	0.012	-0.010	-0.006
H19	0.702	-1.656	-1.938	-0.001	-0.016	0.011
H20	-2.072	1.767	1.527	-0.047	0.035	0.029
H21	-1.763	1.053	3.140	-0.065	0.034	0.017
H22	-2.887	-0.494	0.753	-0.022	-0.023	0.007

Cc1ccc(C(=O)C(=O)F)cc1:

Energy above the relaxed shape: 3.445 eV

atom	x (Å)	y (Å)	z (Å)	Fx (eV/Å)	Fy (eV/Å)	Fz (eV/Å)
C1	2.881	1.083	0.844	-2.086	1.445	-1.532
C2	1.490	0.585	0.422	2.538	4.960	7.122
C3	0.548	0.956	1.349	-6.580	-4.053	-4.730
C4	-0.917	0.485	1.009	8.645	0.679	-1.123
C5	-1.022	-0.283	-0.099	-3.557	-1.205	-1.281
C6	-2.566	-0.703	-0.378	3.622	0.044	1.540
O7	-3.462	-0.414	0.358	-0.646	0.654	0.570
C8	-2.890	-1.627	-1.471	8.089	-5.416	-0.663
O9	-2.201	-2.585	-1.915	-1.676	2.971	2.270
F10	-3.886	-1.323	-2.054	-6.894	2.004	-3.398
C11	0.040	-0.623	-0.966	-2.083	1.937	1.675
C12	1.226	-0.029	-0.672	2.807	-5.832	-7.317
H13	3.329	1.295	-0.078	1.510	0.154	-1.112
H14	3.350	0.352	1.377	1.573	-1.926	1.263
H15	2.893	2.020	1.412	-0.450	-0.345	-0.018
H16	0.594	1.538	2.149	1.021	2.258	3.268
H17	-1.612	0.659	1.675	-3.808	0.948	2.904
H18	-0.219	-1.092	-1.853	0.134	-1.134	-1.417
H19	2.136	-0.482	-1.402	-2.159	1.860	1.976

O/C(=C/c1ccco1)CF:

Energy above the relaxed shape: 1.594 eV

atom	x (Å)	y (Å)	z (Å)	Fx (eV/Å)	Fy (eV/Å)	Fz (eV/Å)
O1	0.091	2.883	1.039	1.285	3.238	0.721
C2	0.341	1.742	0.515	-5.549	-6.423	0.078
C3	-0.778	0.797	0.641	7.712	2.476	-2.311
C4	-0.680	-0.487	0.145	-2.462	-3.142	-1.272
C5	-1.686	-1.485	0.107	-2.330	2.192	3.023
C6	-1.217	-2.622	-0.486	3.099	-0.642	-1.655
C7	0.067	-2.268	-0.904	0.362	-1.036	-0.760
O8	0.377	-0.973	-0.581	-0.280	-0.135	0.659
C9	1.647	1.462	-0.124	-3.161	1.589	-3.168
F10	2.333	2.618	-0.088	1.613	1.211	0.357
H11	0.945	3.304	0.874	-0.245	1.341	0.522
H12	-1.563	1.124	1.151	-3.235	1.099	1.898
H13	-2.695	-1.443	0.671	1.927	0.274	-1.116
H14	-1.630	-3.604	-0.643	-0.233	0.195	0.105
H15	0.883	-2.789	-1.454	-1.018	0.460	0.607
H16	2.078	0.677	0.323	2.250	-2.593	1.661
H17	1.461	1.229	-1.196	0.266	-0.102	0.653

C[Si](C)(C)CCC[C@H]1CO1:

Energy above the relaxed shape: 0.367 eV

atom	x (Å)	y (Å)	z (Å)	Fx (eV/Å)	Fy (eV/Å)	Fz (eV/Å)
C1	0.754	2.909	1.959	-4.425	2.441	-3.352
Si2	-0.310	1.571	1.205	-0.058	0.082	-0.059
C3	-1.067	0.533	2.563	0.013	0.002	0.023
C4	-1.667	2.353	0.182	-0.006	-0.013	0.008
C5	0.760	0.492	0.105	0.039	0.003	0.006
C6	0.018	-0.638	-0.608	-0.005	0.019	-0.031
C7	0.921	-1.448	-1.532	0.009	-0.011	-0.001
C8	0.182	-2.563	-2.208	-0.028	0.041	-0.017
C9	0.805	-3.852	-2.491	0.008	-0.028	-0.006
O10	-0.103	-3.706	-1.394	-0.002	-0.007	0.014
H11	0.167	3.566	2.603	-0.072	0.020	-0.085
H12	1.457	2.532	2.492	4.658	-2.523	3.530
H13	1.217	3.527	1.187	-0.103	0.020	-0.043
H14	-1.711	-0.249	2.159	-0.005	-0.012	-0.009
H15	-1.671	1.146	3.233	-0.002	0.001	-0.004
H16	-0.294	0.050	3.163	-0.008	-0.003	-0.001
H17	-2.332	1.601	-0.244	-0.008	-0.003	-0.006
H18	-2.275	3.025	0.791	0.002	-0.005	0.001
H19	-1.252	2.937	-0.641	0.004	-0.001	0.001
H20	1.570	0.071	0.712	-0.008	0.003	-0.013
H21	1.248	1.135	-0.637	-0.009	-0.001	0.005
H22	-0.428	-1.315	0.122	-0.011	-0.021	0.024
H23	-0.809	-0.227	-1.195	0.002	-0.001	0.002
H24	1.351	-0.790	-2.293	-0.002	-0.002	-0.002
H25	1.751	-1.871	-0.962	-0.004	-0.003	0.000
H26	-0.657	-2.266	-2.833	0.020	-0.004	0.013
H27	0.438	-4.462	-3.305	0.006	0.000	-0.003
H28	1.839	-4.008	-2.207	-0.004	0.004	0.006

C=C[C@H](S)N/C=C/C(N)=O:

Energy above the relaxed shape: 0.349 eV

atom	x (Å)	y (Å)	z (Å)	Fx (eV/Å)	Fy (eV/Å)	Fz (eV/Å)
C1	2.344	0.990	2.497	1.603	-0.700	2.322
C2	1.989	1.569	1.403	-1.040	1.163	-3.281
C3	0.880	1.051	0.475	0.253	1.560	1.580
S4	-0.062	2.601	-0.006	-0.051	-0.598	-0.090
N5	0.089	0.061	1.102	-0.422	0.080	0.711
C6	-0.779	-0.697	0.376	0.679	0.472	-0.548
C7	-0.837	-0.800	-0.971	-0.131	-0.213	0.948
C8	-1.806	-1.738	-1.495	-2.451	-1.766	-1.036
N9	-1.883	-1.826	-2.885	3.369	2.844	0.562
O10	-2.632	-2.414	-0.848	1.494	1.102	-0.246
H11	1.904	0.083	2.861	-0.212	-0.224	0.077
H12	3.202	1.377	3.055	-0.440	-0.115	-0.057
H13	2.499	2.467	1.011	-0.276	-0.562	0.377
H14	1.308	0.655	-0.407	0.438	-0.406	-0.925
H15	-0.985	1.923	-0.714	0.072	0.179	0.046
H16	-0.206	0.271	2.061	0.265	-0.128	-0.755
H17	-1.439	-1.277	0.968	-0.652	-0.544	0.299
H18	-0.205	-0.259	-1.643	0.216	0.225	-0.209
H19	-2.405	-2.537	-3.278	-1.048	-1.488	-0.655
H20	-1.071	-1.434	-3.435	-1.667	-0.880	0.881